# Isomers (calculated, gas phase, 298.15 K)

## C12H15NO4 (±0.7 kcal/mol)

isomer,enthalpy above the lowest of these (kcal/mol)
Nc1ccc([C@@H](O)CC(=O)CCC(=O)O)cc1,0.0
COC/C=N/OC(=O)Cc1ccc(OC)cc1,77.3
CC(=O)OCN(C)C(=O)COc1ccccc1,16.6

## C3H6BrCl (±0.2 kcal/mol)

isomer,enthalpy above the lowest of these (kcal/mol)
CC[C@@H](Cl)Br,3.7
ClCCCBr,1.7
C[C@@H](Br)CCl,0.0

## C11H16O2 (±0.2 kcal/mol)

isomer,enthalpy above the lowest of these (kcal/mol)
C=C[C@@H](O/C=C\CC(C)=O)C(=C)C,0.0
C=C[C@@H](O/C=C/CC(C)=O)C(=C)C,1.2

## C13H16O2S (±0.7 kcal/mol)

isomer,enthalpy above the lowest of these (kcal/mol)
CC(=O)CCC(=S)OCc1ccc(C)cc1,0.0
C=C[C@@H](O/C=C/[S@](C)=O)c1ccc(C)cc1,46.4
CS(=O)(=O)/C=C(\Cc1ccccc1)C1CC1,33.7
C=C[C@@H](OC(=O)Cc1ccc(C)cc1)SC,1.4

## C10H21O2PS (±0.2 kcal/mol)

isomer,enthalpy above the lowest of these (kcal/mol)
C[C@@H]1CCC[C@](P(C)C)(S(C)(=O)=O)C1,0.0
C[C@@H]1CCC[C@@](P(C)C)(S(C)(=O)=O)C1,0.4

## C10H17NO5S (±0.3 kcal/mol)

isomer,enthalpy above the lowest of these (kcal/mol)
CC(C)[C@@]1([N+](=O)[O-])C[C@]1(CCC=O)S(C)(=O)=O,2.1
CC(C)[C@@]1([N+](=O)[O-])C[C@@]1(CCC=O)S(C)(=O)=O,0.0